## Conformers, calculated (isolated molecules, atoms numbered as in the SMILES, hydrogens last, ±0.4 kJ/mol)

### C=C([C@@H]1CC[C@@H](NC(C)=O)[C@@H](F)c2occc2N1)[N+](=O)[O-]

{"conformer": "1", "shape": "C1-C2-C3-C4 92°; C5-C6-N7-C8 -86°; C6-N7-C8-C9 173°; C1-C2-N19-O20 -169°", "relative_energy_kj_per_mol": 0.0}
{"conformer": "2", "shape": "C1-C2-C3-C4 11°; C5-C6-N7-C8 -79°; C6-N7-C8-C9 175°; C1-C2-N19-O20 -176°; hydrogen bond N18-H···O20 2.28 Å", "relative_energy_kj_per_mol": 8.6}
{"conformer": "3", "shape": "C1-C2-C3-C4 6°; C5-C6-N7-C8 -80°; C6-N7-C8-C9 177°; C1-C2-N19-O20 -169°; hydrogen bond N18-H···O20 2.28 Å", "relative_energy_kj_per_mol": 8.8}
{"conformer": "4", "shape": "C1-C2-C3-C4 119°; C5-C6-N7-C8 -80°; C6-N7-C8-C9 -180°; C1-C2-N19-O20 158°", "relative_energy_kj_per_mol": 11.9}
{"conformer": "5", "shape": "C1-C2-C3-C4 -114°; C5-C6-N7-C8 -154°; C6-N7-C8-C9 -176°; C1-C2-N19-O20 5°; hydrogen bond N18-H···O21 2.20 Å", "relative_energy_kj_per_mol": 12.5}

### C=C([C@@H]1CC[C@@H](NC(C)=O)[C@H](F)c2occc2N1)[N+](=O)[O-]

{"conformer": "1", "shape": "C1-C2-C3-C4 18°; C5-C6-N7-C8 -151°; C6-N7-C8-C9 -173°; C1-C2-N19-O20 171°; hydrogen bond N18-H···O20 2.22 Å", "relative_energy_kj_per_mol": 0.0}
{"conformer": "2", "shape": "C1-C2-C3-C4 92°; C5-C6-N7-C8 63°; C6-N7-C8-C9 170°; C1-C2-N19-O20 7°", "relative_energy_kj_per_mol": 27.8}
{"conformer": "3", "shape": "C1-C2-C3-C4 124°; C5-C6-N7-C8 -80°; C6-N7-C8-C9 175°; C1-C2-N19-O20 -19°", "relative_energy_kj_per_mol": 31.9}
{"conformer": "4", "shape": "C1-C2-C3-C4 -5°; C5-C6-N7-C8 79°; C6-N7-C8-C9 171°; C1-C2-N19-O20 28°; hydrogen bond N18-H···O21 2.26 Å", "relative_energy_kj_per_mol": 34.4}
{"conformer": "5", "shape": "C1-C2-C3-C4 95°; C5-C6-N7-C8 -85°; C6-N7-C8-C9 172°; C1-C2-N19-O20 -173°", "relative_energy_kj_per_mol": 35.7}